Isomers (computed, isolated molecules, 298.15 K, ±0.9 kJ/mol)

C3H7NSi:

| isomer | enthalpy above the lowest of these (kJ/mol) |
| --- | --- |
| C=C/C=N\[SiH3] | 10 |
| C=C/C=N/[SiH3] | 0 |

C8H16N2O:

| isomer | enthalpy above the lowest of these (kJ/mol) |
| --- | --- |
| CC(C)/C=N\C(=O)CN(C)C | 3 |
| CC(C)/C=N/C(=O)CN(C)C | 0 |

C14H24N4:

| isomer | enthalpy above the lowest of these (kJ/mol) |
| --- | --- |
| CNCC(C)(C)[C@H]1C[C@H](/N=C\c2ccc[nH]2)CN1 | 34 |
| CNCC(C)(C)[C@H]1C[C@@H](/N=C\c2ccc[nH]2)CN1 | 26 |
| CNCC(C)(C)[C@H]1C[C@H](/N=C/c2ccc[nH]2)CN1 | 3 |
| CNCC(C)(C)[C@H]1C[C@@H](/N=C/c2ccc[nH]2)CN1 | 0 |